Bonds broken and formed, calculated (isolated molecules, 298.15 K, bond dissociation enthalpies in kcal/mol, from a machine-learned potential, ±0.5 kcal/mol)

CCCCCCC(=O)O + chlorine (ClCl) → O=C(O)CCCCCCCl + hydrogen chloride (Cl); broken C-H in CCCCCCC(=O)O 101.1, Cl-Cl in chlorine (ClCl) 57.8; formed C-Cl in O=C(O)CCCCCCCl 84.9, H-Cl in hydrogen chloride (Cl) 103.0; ΔH 158.9 - 187.9 = -29.0 kcal/mol